# Computed heats of reaction (isolated molecules, 298.15 K, machine-learned potential, ±3 kJ/mol)

reaction: type, reaction enthalpy (kJ/mol), Gibbs energy of reaction (kJ/mol)
CS(=O)(=O)C1CCC(=O)CC1C(=O)O + [H][H] (hydrogen) = CS(=O)(=O)C1CCC(O)CC1C(=O)O: reverse of the loss of hydrogen from the alcohol, -71, -36